Isomers (computed, isolated molecules, 298.15 K)

C15H23N3O3S2 (±1.4 kJ/mol)

| isomer | enthalpy above the lowest of these (kJ/mol) |
| --- | --- |
| CS(=O)(=O)c1ncc2c(n1)[C@@H](S[C@H]1CCC[C@@H]1CN)[C@H](O)CC2 | 0 |
| CS(=O)(=O)c1ncc2c(n1)[C@@H](S[C@@H]1CCC[C@H]1CN)[C@@H](O)CC2 | 2 |
| CS(=O)(=O)c1ncc2c(n1)[C@@H](S[C@@H]1CCC[C@@H]1CN)[C@@H](O)CC2 | 7 |
| CS(=O)(=O)c1ncc2c(n1)[C@@H](S[C@@H]1CCC[C@@H]1CN)[C@H](O)CC2 | 15 |

C6H10O2 (±0.8 kJ/mol)

| isomer | enthalpy above the lowest of these (kJ/mol) |
| --- | --- |
| CC(=O)C/C(C)=C\O | 0 |
| CC(=O)C/C(C)=C/O | 12 |

C8H14N2O3 (±2 kJ/mol)

| isomer | enthalpy above the lowest of these (kJ/mol) |
| --- | --- |
| CN(C)[C@@H]1C[C@@H]1C(=O)OCC(N)=O | 0 |
| NC(=O)[C@@]1(/C=N/O)CCCCCO1 | 92 |

C8H7F3OS (±1 kJ/mol)

| isomer | enthalpy above the lowest of these (kJ/mol) |
| --- | --- |
| FC(F)(F)O/C=C\Cc1cccs1 | 0 |
| FC(F)(F)O/C=C/Cc1cccs1 | 1 |

C11H12O (±0.9 kJ/mol)

| isomer | enthalpy above the lowest of these (kJ/mol) |
| --- | --- |
| CC/C=C/c1cccc(C=O)c1 | 0 |
| CC/C=C\c1cccc(C=O)c1 | 8 |

C12H15FN2O2S2 (±1.2 kJ/mol)

| isomer | enthalpy above the lowest of these (kJ/mol) |
| --- | --- |
| Nc1ccc(O)c(S[C@@H]2CC[C@@H](/C=N/O)S[C@H]2F)c1 | 0 |
| Nc1ccc(O)c(S[C@@H]2CC[C@@H](/C=N/O)S[C@@H]2F)c1 | 1 |
| Nc1ccc(O)c(S[C@@H]2CC[C@@H](/C=N\O)S[C@@H]2F)c1 | 6 |
| Nc1ccc(O)c(S[C@@H]2CC[C@@H](/C=N\O)S[C@H]2F)c1 | 11 |

C16H19F3N2O2S (±1.4 kJ/mol)

| isomer | enthalpy above the lowest of these (kJ/mol) |
| --- | --- |
| O=C(Cc1cnccn1)[C@@]12CCS[C@@H]1CCCC[C@H]2OC(F)(F)F | 0 |
| O=C(Cc1cnccn1)[C@@]12CCS[C@@H]1CCCC[C@@H]2OC(F)(F)F | 4 |
| O=C(Cc1cnccn1)[C@@]12CCS[C@H]1CCCC[C@@H]2OC(F)(F)F | 14 |
| O=C(Cc1cnccn1)[C@@]12CCS[C@H]1CCCC[C@H]2OC(F)(F)F | 15 |

C15H14FN3O3S (±1.4 kJ/mol)

| isomer | enthalpy above the lowest of these (kJ/mol) |
| --- | --- |
| O=C(n1cnc(Oc2cccc(F)n2)c1)[C@@]12OCC[C@@H]1CCS2 | 0 |
| O=C(n1cnc(Oc2cccc(F)n2)c1)[C@@]12OCC[C@H]1CCS2 | 61 |